## Geometry, computed (gas phase, Å, at the energy minimum)

18
C7H9NO
O 1.268 2.268 -0.670
C -1.005 -2.773 1.652
H -1.012 0.200 -1.872
H 1.364 0.398 2.317
H -0.057 -1.197 2.642
H -1.102 -3.379 2.540
N 0.998 1.031 1.630
C -0.258 0.971 -1.917
H -0.721 -1.064 -0.387
H 0.718 2.409 -3.090
H -0.590 1.408 -3.951
C -0.282 -0.712 0.533
H -1.391 -3.177 0.725
C -0.033 1.632 -3.054
H 1.630 1.775 1.375
C 0.383 0.471 0.530
C -0.424 -1.565 1.691
C 0.515 1.306 -0.695
SMILES: C=C/C=C(\N)C(=O)C=C